## Calculated bond lengths and angles (gas phase, atoms numbered as in the SMILES, hydrogens last)

### F[C@@H]1C[C@H]2CCCCC[C@@H]21

| bond | length (Å) |
| --- | --- |
| F1-C2 | 1.391 |
| C2-C3 | 1.534 |
| C3-C4 | 1.548 |
| C4-C5 | 1.510 |
| C5-C6 | 1.529 |
| C6-C7 | 1.535 |
| C7-C8 | 1.537 |
| C8-C9 | 1.535 |
| C9-C10 | 1.514 |
| C10-C2 | 1.537 |
| C10-C4 | 1.545 |
| C2-H11 | 1.088 |
| C3-H12 | 1.087 |
| C3-H13 | 1.091 |
| C4-H14 | 1.093 |
| C5-H15 | 1.093 |
| C5-H16 | 1.095 |
| C6-H17 | 1.092 |
| C6-H18 | 1.094 |
| C7-H19 | 1.094 |
| C7-H20 | 1.091 |
| C8-H21 | 1.091 |
| C8-H22 | 1.093 |
| C9-H23 | 1.092 |
| C9-H24 | 1.091 |
| C10-H25 | 1.094 |

| angle | value (degrees) |
| --- | --- |
| F1-C2-C3 | 110.0 |
| F1-C2-C10 | 110.9 |
| C3-C2-C10 | 88.5 |
| C2-C3-C4 | 88.3 |
| C3-C4-C5 | 120.9 |
| C3-C4-C10 | 87.7 |
| C5-C4-C10 | 115.6 |
| C4-C5-C6 | 112.4 |
| C5-C6-C7 | 116.1 |
| C6-C7-C8 | 114.7 |
| C7-C8-C9 | 115.7 |
| C8-C9-C10 | 111.6 |
| C9-C10-C2 | 122.3 |
| C9-C10-C4 | 119.1 |

### F[C@@H]1C[C@H]2CCCCC[C@H]21

| bond | length (Å) |
| --- | --- |
| F1-C2 | 1.383 |
| C2-C3 | 1.526 |
| C3-C4 | 1.551 |
| C4-C5 | 1.519 |
| C5-C6 | 1.529 |
| C6-C7 | 1.526 |
| C7-C8 | 1.528 |
| C8-C9 | 1.529 |
| C9-C10 | 1.516 |
| C10-C2 | 1.530 |
| C10-C4 | 1.559 |
| C2-H11 | 1.091 |
| C3-H12 | 1.088 |
| C3-H13 | 1.088 |
| C4-H14 | 1.090 |
| C5-H15 | 1.093 |
| C5-H16 | 1.095 |
| C6-H17 | 1.092 |
| C6-H18 | 1.095 |
| C7-H19 | 1.092 |
| C7-H20 | 1.095 |
| C8-H21 | 1.091 |
| C8-H22 | 1.095 |
| C9-H23 | 1.094 |
| C9-H24 | 1.092 |
| C10-H25 | 1.092 |

| angle | value (degrees) |
| --- | --- |
| F1-C2-C3 | 116.4 |
| F1-C2-C10 | 116.5 |
| C3-C2-C10 | 90.3 |
| C2-C3-C4 | 88.2 |
| C3-C4-C5 | 115.1 |
| C3-C4-C10 | 88.3 |
| C5-C4-C10 | 116.0 |
| C4-C5-C6 | 112.9 |
| C5-C6-C7 | 115.6 |
| C6-C7-C8 | 116.3 |
| C7-C8-C9 | 113.6 |
| C8-C9-C10 | 113.8 |
| C9-C10-C2 | 118.7 |
| C9-C10-C4 | 120.7 |

### F[C@@H]1C[C@@H]2CCCO[C@H]2N1

| bond | length (Å) |
| --- | --- |
| F1-C2 | 1.415 |
| C2-C3 | 1.540 |
| C3-C4 | 1.526 |
| C4-C5 | 1.515 |
| C5-C6 | 1.534 |
| C6-C7 | 1.527 |
| C7-O8 | 1.427 |
| O8-C9 | 1.401 |
| C9-N10 | 1.442 |
| N10-C2 | 1.425 |
| C9-C4 | 1.515 |
| C2-H11 | 1.086 |
| C3-H12 | 1.090 |
| C3-H13 | 1.087 |
| C4-H14 | 1.093 |
| C5-H15 | 1.090 |
| C5-H16 | 1.094 |
| C6-H17 | 1.092 |
| C6-H18 | 1.091 |
| C7-H19 | 1.097 |
| C7-H20 | 1.087 |
| C9-H21 | 1.105 |
| N10-H22 | 1.010 |

| angle | value (degrees) |
| --- | --- |
| F1-C2-C3 | 108.1 |
| F1-C2-N10 | 110.9 |
| C3-C2-N10 | 105.8 |
| C2-C3-C4 | 103.6 |
| C3-C4-C5 | 122.2 |
| C3-C4-C9 | 101.7 |
| C5-C4-C9 | 108.8 |
| C4-C5-C6 | 106.7 |
| C5-C6-C7 | 112.3 |
| C6-C7-O8 | 112.9 |
| C7-O8-C9 | 107.8 |
| O8-C9-N10 | 113.0 |
| O8-C9-C4 | 112.0 |
| N10-C9-C4 | 101.4 |

### F[C@@H]1C[C@H]2N[C@H]2N1

| bond | length (Å) |
| --- | --- |
| F1-C2 | 1.390 |
| C2-C3 | 1.534 |
| C3-C4 | 1.503 |
| C4-N5 | 1.485 |
| N5-C6 | 1.482 |
| C6-N7 | 1.423 |
| N7-C2 | 1.439 |
| C6-C4 | 1.465 |
| C2-H8 | 1.088 |
| C3-H9 | 1.087 |
| C3-H10 | 1.089 |
| C4-H11 | 1.079 |
| N5-H12 | 1.015 |
| C6-H13 | 1.079 |
| N7-H14 | 1.009 |

| angle | value (degrees) |
| --- | --- |
| F1-C2-C3 | 110.1 |
| F1-C2-N7 | 109.7 |
| C3-C2-N7 | 106.4 |
| C2-C3-C4 | 104.2 |
| C3-C4-N5 | 112.6 |
| C3-C4-C6 | 107.3 |
| N5-C4-C6 | 60.3 |
| C4-N5-C6 | 59.2 |
| N5-C6-N7 | 114.9 |
| N5-C6-C4 | 60.5 |
| N7-C6-C4 | 109.2 |
| C6-N7-C2 | 109.1 |